# Geometry (computed, gas phase, Å, at the energy minimum)

## C[P@@](COC(=O)O)c1ccnnn1, C6H8N3O3P

21
C[P@@](COC(=O)O)c1ccnnn1 C6H8N3O3P
C 0.3909 -0.2639 -1.9058
P 0.3074 1.3039 -0.9618
C -1.4175 1.2531 -0.3119
O -1.8054 -0.0211 0.2305
C -2.5064 -0.7997 -0.5861
O -2.8524 -0.5437 -1.7092
O -2.7677 -1.9438 0.0549
C 1.1597 0.8163 0.5819
C 2.0809 -0.2119 0.7020
C 2.6566 -0.3530 1.9488
N 2.3428 0.4381 2.9777
N 1.4528 1.4017 2.8031
N 0.8760 1.6042 1.6344
H 1.3909 -0.3811 -2.3210
H 0.1470 -1.1374 -1.3012
H -0.3132 -0.1984 -2.7334
H -2.1054 1.5393 -1.1038
H -1.4730 1.9587 0.5126
H -3.2874 -2.4755 -0.5568
H 2.3333 -0.8681 -0.1175
H 3.3901 -1.1179 2.1625

Rotational constants (GHz): 1.283, 0.437, 0.405

## CP(C)CC#N, C4H8NP

14
CP(C)CC#N C4H8NP
C 0.6373 0.7634 -1.3637
P -0.9366 0.2722 -0.5645
C -0.7258 1.0953 1.0590
C -0.4991 -1.4757 -0.0781
C 0.7599 -1.5799 0.6436
N 1.7689 -1.5837 1.2110
H 1.5019 0.5748 -0.7266
H 0.5880 1.8276 -1.5915
H 0.7565 0.2263 -2.3038
H 0.2432 0.8795 1.5101
H -1.5185 0.7807 1.7366
H -0.8193 2.1710 0.9136
H -0.4505 -2.0797 -0.9837
H -1.3060 -1.8717 0.5378

Rotational constants (GHz): 4.099, 2.052, 1.964

## O=C(Nc1n[nH]nc1Br)Nc1nccc(C#C/C=N/O)c1F, C11H7BrFN7O2

29
O=C(Nc1n[nH]nc1Br)Nc1nccc(C#C/C=N/O)c1F C11H7BrFN7O2
O 2.5966 0.5374 2.8485
C 1.9912 -0.0704 1.9951
N 2.1322 -1.4001 1.7325
C 2.9531 -2.1954 2.5217
N 2.4909 -3.2714 3.1528
N 3.5712 -3.7612 3.7371
N 4.7025 -3.0992 3.5574
C 4.3317 -2.0950 2.7726
Br 5.5369 -0.8484 2.1278
N 1.0803 0.6093 1.1789
C 0.2047 0.1510 0.2188
N 0.1451 -1.1341 -0.1028
C -0.7323 -1.5185 -1.0452
C -1.5806 -0.6563 -1.7008
C -1.5331 0.7119 -1.3747
C -2.3762 1.6677 -2.0052
C -3.1115 2.4514 -2.5596
C -3.9373 3.4281 -3.1750
N -4.8488 3.0483 -3.9939
O -5.5358 4.1523 -4.4785
C -0.6272 1.0922 -0.4080
F -0.5200 2.3724 -0.0361
H 1.4781 -1.8192 1.0786
H 3.5363 -4.5956 4.2931
H 1.0356 1.5896 1.4029
H -0.7407 -2.5756 -1.2692
H -2.2699 -1.0092 -2.4513
H -3.7905 4.4793 -2.9485
H -6.1826 3.7587 -5.0692

Rotational constants (GHz): 0.701, 0.068, 0.064

## O=C(Nc1n[nH]nc1Br)Nc1nccc(C#C/C=N\O)c1F, C11H7BrFN7O2

29
O=C(Nc1n[nH]nc1Br)Nc1nccc(C#C/C=N\O)c1F C11H7BrFN7O2
O 1.8055 0.4307 -3.4283
C 1.5922 0.0457 -2.3009
N 2.3496 -0.8650 -1.6286
C 3.4834 -1.4160 -2.2111
N 4.6818 -1.3320 -1.6396
N 5.4563 -2.0079 -2.4712
N 4.8793 -2.5214 -3.5455
C 3.6110 -2.1616 -3.3949
Br 2.2916 -2.6640 -4.5904
N 0.4849 0.5377 -1.6010
C 0.0303 0.2827 -0.3259
N 0.6971 -0.5136 0.4983
C 0.1997 -0.7246 1.7288
C -0.9664 -0.1603 2.1915
C -1.6866 0.6931 1.3348
C -2.9008 1.3131 1.7390
C -3.9313 1.8178 2.1208
C -5.1463 2.4224 2.5421
N -5.7230 2.2215 3.6725
O -5.0112 1.3304 4.4581
C -1.1648 0.9009 0.0763
F -1.7858 1.6968 -0.8004
H 2.1311 -1.0287 -0.6508
H 6.4380 -2.1235 -2.2994
H -0.0559 1.1804 -2.1556
H 0.7806 -1.3829 2.3588
H -1.3320 -0.3578 3.1867
H -5.6575 3.1105 1.8856
H -5.5507 1.2756 5.2506

Rotational constants (GHz): 0.653, 0.073, 0.069

## O=C(Oc1ncccc1CC(F)F)c1ccccc1, C14H11F2NO2

30
O=C(Oc1ncccc1CC(F)F)c1ccccc1 C14H11F2NO2
O 0.0927 0.8911 1.2198
C -0.2583 0.8364 0.0697
O -0.7886 -0.2814 -0.4890
C -1.0452 -1.3460 0.3697
N -2.3191 -1.5111 0.6516
C -2.6442 -2.5615 1.4108
C -1.7079 -3.4639 1.8899
C -0.3722 -3.2630 1.5693
C -0.0022 -2.1722 0.7884
C 1.4332 -1.9115 0.4326
C 2.2359 -1.3939 1.6038
F 3.5029 -1.1264 1.1890
F 2.3333 -2.3609 2.5606
C -0.1561 1.9461 -0.9060
C 0.4837 3.1154 -0.4959
C 0.5913 4.1858 -1.3716
C 0.0561 4.0916 -2.6532
C -0.5828 2.9254 -3.0611
C -0.6902 1.8488 -2.1903
H -3.6958 -2.6763 1.6345
H -2.0168 -4.3020 2.4963
H 0.3887 -3.9434 1.9245
H 1.9161 -2.8302 0.0981
H 1.5085 -1.1827 -0.3713
H 1.8219 -0.5008 2.0633
H 0.8866 3.1666 0.5051
H 1.0873 5.0924 -1.0569
H 0.1351 4.9284 -3.3326
H -1.0018 2.8561 -4.0545
H -1.1919 0.9431 -2.4944

Rotational constants (GHz): 0.605, 0.237, 0.185

## C[C@@](c1cccc(Cl)c1)(c1cccc(NN)c1CO)S(N)(=O)=O, C15H18ClN3O3S

41
C[C@@](c1cccc(Cl)c1)(c1cccc(NN)c1CO)S(N)(=O)=O C15H18ClN3O3S
C -2.3766 -1.4612 -0.6512
C -1.3561 -0.5074 -0.0083
C -0.8312 -1.2283 1.2316
C -1.4048 -1.1136 2.4975
C -0.9011 -1.8562 3.5610
C 0.1585 -2.7346 3.3823
C 0.7028 -2.8618 2.1115
Cl 2.0158 -3.9609 1.8536
C 0.2238 -2.1233 1.0412
C -0.2416 -0.0584 -0.9648
C -0.3850 -0.3573 -2.3235
C 0.5746 0.0388 -3.2431
C 1.6859 0.7594 -2.8412
C 1.8454 1.0725 -1.4922
N 2.9708 1.7585 -1.0334
N 3.7889 2.3412 -2.0294
C 0.8953 0.6517 -0.5326
C 1.2323 0.9916 0.9023
O 1.3096 2.4019 1.1172
S -2.3080 0.9897 0.4309
N -2.6589 1.5866 -1.0544
O -1.4603 1.8997 1.1454
O -3.5650 0.6169 1.0033
H -1.8494 -2.3398 -1.0184
H -3.0927 -1.7725 0.1045
H -2.9143 -0.9926 -1.4715
H -2.2356 -0.4458 2.6681
H -1.3420 -1.7461 4.5413
H 0.5565 -3.3121 4.2030
H 0.6837 -2.2328 0.0689
H -1.2469 -0.8983 -2.6761
H 0.4483 -0.2125 -4.2871
H 2.4381 1.0774 -3.5448
H 2.7511 2.3712 -0.2598
H 3.5491 3.3183 -2.1546
H 4.7442 2.2913 -1.7075
H 0.5401 0.5552 1.6093
H 2.2282 0.6025 1.1200
H 0.3955 2.7009 1.1621
H -3.6008 1.9517 -1.0635
H -1.9682 2.2384 -1.3978

Rotational constants (GHz): 0.263, 0.209, 0.153